Calculated electron affinities of radicals (isolated molecules, 298.15 K, ±0.02 eV)

radical	anion	electron affinity (eV)
CCC1(C)CC[N]1	CCC1(C)CC[N-]1	0.677
[NH]NC(N)=O	[NH-]NC(N)=O	0.977
N[N]C(N)=O	N[N-]C(N)=O	1.443
[CH2]C(=O)NCCOC	[CH2-]C(=O)NCCOC	1.551
N#CCNC(=O)O[CH]C(N)=O	N#CCNC(=O)O[CH-]C(N)=O	1.800
N#C[CH]NC(=O)OCC(N)=O	N#C[CH-]NC(=O)OCC(N)=O	2.209
O=C1OC(Br)C[C]1Cl	O=C1OC(Br)C[C-]1Cl	2.475
COCC[N]C(C)=O	COCC[N-]C(C)=O	2.679
[CH2]S(=O)(=O)c1cnc(CC)nc1	[CH2-]S(=O)(=O)c1cnc(CC)nc1	2.718
[NH]C(=O)NN	[NH-]C(=O)NN	2.781
COC(=O)c1ccc2c(c1)[N]C=C2	COC(=O)c1ccc2cc[n-]c2c1	2.831
N#CN1CC(O)[CH]C1=O	N#CN1CC(O)[CH-]C1=O	2.892
N#CN1CC([O])CC1=O	N#CN1CC([O-])CC1=O	3.060
N#CCNC(=O)OCC([NH])=O	N#CCNC(=O)OCC([NH-])=O	3.263
N#CC[N]C(=O)OCC(N)=O	N#CC[N-]C(=O)OCC(N)=O	3.905